**Calculated geometry and vibrations (gas phase, Å, at the energy minimum)**

**CC(=O)Nc1[nH]ncc1CC1CCC1, C10H15N3O**

29
CC(=O)Nc1[nH]ncc1CC1CCC1 C10H15N3O
H 2.20 1.04 -3.70
N 0.04 2.61 1.89
C 2.15 1.53 -1.63
H 0.17 -1.38 2.56
C -1.02 -1.71 0.81
C -0.22 1.37 2.29
H 2.86 -0.25 -2.68
H 1.11 -1.55 1.10
N 1.56 0.71 -0.71
H 1.58 -0.28 -0.87
H -0.76 1.22 3.21
C 0.19 -1.10 1.51
H 3.78 1.24 -2.95
C 2.79 0.83 -2.81
H -0.93 -2.05 -1.44
H -2.42 -0.14 1.38
C 0.89 1.14 0.42
O 2.15 2.74 -1.52
H -3.47 -0.71 -0.81
H -2.99 -1.73 1.92
C -2.82 -1.43 -0.33
H -0.98 -2.79 0.93
C -2.43 -1.20 1.15
H 1.08 3.22 0.20
C 0.29 0.39 1.41
H -3.22 -2.43 -0.49
H -1.01 -0.35 -0.91
N 0.72 2.45 0.73
C -1.31 -1.38 -0.67

Harmonic vibrations (cm^-1): 33, 43, 56, 68, 94, 107, 153, 169, 230, 274, 308, 352, 358, 421, 474, 504, 588, 596, 614, 630, 667, 723, 747, 764, 777, 826, 873, 879, 912, 939, 958, 968, 970, 980, 1025, 1047, 1060, 1089, 1117, 1147, 1171, 1204, 1226, 1253, 1258, 1264, 1264, 1271, 1276, 1314, 1322, 1337, 1377, 1406, 1412, 1438, 1478, 1482, 1486, 1491, 1496, 1518, 1525, 1570, 1668, 1742, 3003, 3045, 3049, 3059, 3062, 3063, 3069, 3106, 3118, 3134, 3141, 3156, 3240, 3648, 3650
Zero-point energy: 154.9 kcal/mol
Entropy at 298.15 K (vibrations below 60 cm^-1 counted as 60): 492.6 J/(mol K)
Rotational constants (GHz): 0.993, 0.482, 0.373

**NCOC(=O)OCCCO, C5H11NO4**

21
NCOC(=O)OCCCO C5H11NO4
H 1.55 -0.77 1.13
H -0.74 2.30 0.92
H -1.92 -1.56 -0.27
N -2.52 -2.20 -2.13
C -1.96 -1.22 -1.29
O 1.22 0.32 -1.41
C 0.75 1.08 1.90
H -2.01 -3.07 -2.09
H -2.57 -1.90 -3.09
C 0.10 0.01 -1.08
O -0.59 -0.92 -1.72
H 0.02 0.57 2.53
H 2.37 -0.16 2.55
H 2.63 0.72 -0.08
O -0.59 0.55 -0.08
C 0.07 1.61 0.66
H 1.13 1.94 2.45
O 2.92 0.75 0.84
C 1.91 0.14 1.61
H -2.53 -0.30 -1.35
H 0.77 2.11 -0.00

Harmonic vibrations (cm^-1): 39, 84, 113, 125, 146, 178, 212, 255, 359, 371, 397, 428, 523, 571, 582, 683, 793, 801, 820, 848, 886, 942, 973, 1020, 1054, 1102, 1118, 1144, 1206, 1222, 1259, 1276, 1305, 1331, 1395, 1396, 1405, 1421, 1438, 1442, 1471, 1508, 1517, 1523, 1684, 1798, 3016, 3040, 3088, 3094, 3099, 3099, 3153, 3162, 3538, 3628, 3756
Zero-point energy: 111.3 kcal/mol
Entropy at 298.15 K (vibrations below 60 cm^-1 counted as 60): 426.9 J/(mol K)
Rotational constants (GHz): 2.756, 0.671, 0.619

**NC(=O)c1ccnc(C2CC2)n1, C8H9N3O**

21
NC(=O)c1ccnc(C2CC2)n1 C8H9N3O
N 0.49 1.58 -3.08
C -0.11 -0.40 0.36
C 0.01 -2.78 1.33
C 0.67 2.31 -1.97
O 0.99 3.48 -1.95
N -0.02 0.13 1.58
C 0.31 1.42 1.65
H 0.38 1.84 2.65
H 0.22 0.61 -2.99
C -1.44 -2.41 1.26
C -0.47 -1.83 0.25
H 0.58 -2.34 2.13
N 0.10 0.25 -0.79
H -1.81 -1.73 2.00
H 0.62 2.01 -3.98
C 0.56 2.19 0.53
H -2.14 -3.14 0.89
C 0.43 1.54 -0.69
H 0.82 3.23 0.57
H 0.30 -3.76 1.01
H -0.51 -2.20 -0.76

Harmonic vibrations (cm^-1): 51, 62, 142, 148, 160, 235, 299, 319, 337, 395, 441, 531, 566, 606, 619, 659, 738, 781, 795, 817, 842, 853, 888, 925, 961, 1009, 1014, 1056, 1069, 1091, 1101, 1115, 1134, 1201, 1213, 1218, 1226, 1310, 1353, 1398, 1461, 1471, 1483, 1509, 1596, 1615, 1630, 1771, 3153, 3155, 3179, 3208, 3238, 3245, 3257, 3596, 3745
Zero-point energy: 104.4 kcal/mol
Entropy at 298.15 K (vibrations below 60 cm^-1 counted as 60): 423.2 J/(mol K)
Rotational constants (GHz): 2.231, 0.566, 0.468

**C=C[C@H]1C[C@@H](S(C)(=O)=O)OC1=O, C7H10O4S**

22
C=C[C@H]1C[C@@H](S(C)(=O)=O)OC1=O C7H10O4S
C -1.26 -0.62 -0.97
H -0.57 -0.22 3.99
H -1.55 -0.97 2.69
H 0.07 -0.40 -2.58
C 0.42 -1.16 0.51
H -0.13 -1.84 3.37
H 0.84 -2.11 0.81
O -0.12 1.17 1.57
C -0.13 1.50 -1.66
O -0.94 -1.35 0.15
H -0.20 2.03 -0.72
O -2.38 -0.56 -1.36
H -0.08 1.62 -3.77
H -0.23 3.22 -2.86
C -0.15 2.15 -2.82
H 1.74 -1.23 -1.19
C -0.01 0.00 -1.57
C -0.55 -0.87 3.12
S 0.49 -0.07 1.94
C 1.13 -0.50 -0.68
O 1.84 -0.10 2.41
H 1.78 0.31 -0.35

Harmonic vibrations (cm^-1): 49, 60, 79, 84, 171, 189, 227, 237, 267, 299, 323, 366, 395, 495, 514, 519, 629, 684, 696, 708, 773, 790, 845, 908, 947, 974, 975, 989, 1008, 1030, 1079, 1112, 1140, 1149, 1194, 1226, 1259, 1300, 1312, 1326, 1329, 1351, 1357, 1381, 1458, 1463, 1465, 1503, 1693, 1872, 3064, 3079, 3090, 3109, 3141, 3148, 3170, 3182, 3184, 3244
Zero-point energy: 106.7 kcal/mol
Entropy at 298.15 K (vibrations below 60 cm^-1 counted as 60): 456.5 J/(mol K)
Rotational constants (GHz): 1.454, 0.626, 0.542

**FC(F)(F)c1ccc2ccncc2c1, C10H6F3N**

20
FC(F)(F)c1ccc2ccncc2c1 C10H6F3N
C -1.88 0.67 -1.26
N -3.11 0.55 -0.82
H 0.07 -1.12 2.49
C 1.47 -0.54 0.99
H -4.30 -0.08 0.75
C -0.73 0.28 -0.53
H -2.45 -0.84 2.19
F 3.10 0.74 -2.01
C 3.05 0.18 -0.80
F 3.67 -1.01 -0.88
C -0.92 -0.29 0.75
C -3.28 0.01 0.42
C -2.25 -0.41 1.22
H -1.75 1.11 -2.24
H 0.72 0.86 -2.02
C 0.58 0.43 -1.04
F 3.79 0.94 0.02
H 2.34 -0.84 1.56
C 0.21 -0.69 1.51
C 1.65 0.03 -0.29

Harmonic vibrations (cm^-1): 23, 80, 150, 176, 198, 282, 330, 352, 407, 437, 482, 509, 512, 583, 596, 610, 657, 683, 751, 792, 799, 814, 864, 876, 916, 958, 968, 986, 997, 1055, 1086, 1161, 1177, 1179, 1212, 1238, 1270, 1287, 1340, 1378, 1391, 1436, 1458, 1488, 1546, 1622, 1639, 1688, 3151, 3185, 3189, 3202, 3205, 3207
Zero-point energy: 88.0 kcal/mol
Entropy at 298.15 K (vibrations below 60 cm^-1 counted as 60): 422.0 J/(mol K)
Rotational constants (GHz): 1.862, 0.391, 0.343